## Geometry, computed (isolated molecules, Å, at the energy minimum)

22
C9H12S
H 0.544 -1.403 0.664
H -1.462 -0.208 1.015
S 1.465 0.548 1.671
C 0.584 -0.349 0.374
C -0.683 -1.155 -2.007
H 1.209 -0.922 -2.955
H -1.169 -1.639 -2.845
C -1.007 1.561 0.034
H 1.156 -2.197 -1.764
H 2.429 -0.425 -0.740
C 1.374 -0.220 -0.921
H -1.245 3.805 -0.178
H -0.587 0.913 2.896
H 1.294 0.811 -1.273
C 0.324 0.338 3.047
H 0.832 0.711 3.933
C -1.140 2.753 -0.083
H -2.516 -0.565 -1.174
C -0.869 0.106 0.152
C -1.438 -0.575 -1.074
C 0.816 -1.177 -1.969
H 0.086 -0.713 3.197
SMILES: C#C[C@H]1C=CCC[C@H]1SC

22
C9H12S
C 0.658 0.274 0.158
C 0.055 0.659 1.504
H -2.266 -1.330 -0.918
H -3.259 0.332 0.499
H 1.531 0.328 -2.709
H 0.674 1.418 1.983
H -1.394 2.159 0.928
H -1.852 1.226 2.332
H 2.090 2.001 -2.805
C 0.617 -3.200 0.620
C -0.146 -0.882 -0.470
H 0.922 -4.119 1.056
H 2.843 0.895 -1.645
C -2.181 0.234 0.476
S 0.706 1.736 -0.917
C 1.908 1.168 -2.130
C -1.380 1.150 1.351
C 0.264 -2.163 0.117
H 0.087 -0.926 -1.537
H 1.691 -0.049 0.296
C -1.635 -0.681 -0.325
H 0.066 -0.231 2.137
SMILES: C#C[C@H]1C=CCC[C@@H]1SC